Calculated geometry (isolated molecules, Å, at the energy minimum)

30
C9H18N2O
H 0.09 2.30 -1.95
C -0.46 -0.27 2.69
H 2.03 -0.67 -2.66
H 1.25 1.55 -3.06
H -0.78 1.15 -0.24
H -2.20 0.02 1.46
C -0.70 -0.92 0.25
H -1.90 -1.66 1.85
H 0.06 -1.70 0.39
H 2.63 -0.23 -1.05
C -1.72 -1.52 -0.73
H -1.05 -0.36 -2.24
H 1.79 2.11 -1.47
C -1.41 -0.73 1.59
C 0.97 0.81 0.94
N -1.84 -0.92 -1.94
H 1.48 -1.57 -1.25
H 0.99 1.30 3.04
H 1.48 1.73 0.65
C -0.00 0.38 -0.16
C 0.96 1.64 -2.01
C 0.27 1.00 2.28
H -2.43 -1.39 -2.60
N 0.61 0.32 -1.50
H 1.74 0.04 1.05
H 0.28 -1.06 2.87
H -1.00 -0.12 3.62
O -2.40 -2.47 -0.39
C 1.75 -0.58 -1.61
H -0.46 1.81 2.19
SMILES: CN(C)[C@@H]1CCCC[C@H]1C(N)=O